**Vibrations, calculated (isolated molecules, harmonic)**

**C=C[C@H](N)OC(=O)CN(C)C, C7H14N2O2**

Frequencies (harmonic, cm-1): 26, 70, 82, 98, 138, 149, 213, 234, 241, 283, 299, 371, 377, 410, 411, 437, 508, 590, 597, 688, 737, 818, 857, 893, 920, 961, 966, 991, 1022, 1061, 1078, 1104, 1124, 1161, 1188, 1201, 1224, 1271, 1321, 1339, 1360, 1365, 1399, 1432, 1442, 1449, 1467, 1475, 1488, 1499, 1521, 1535, 1656, 1701, 1777, 2998, 3002, 3042, 3076, 3078, 3088, 3090, 3112, 3114, 3159, 3185, 3255, 3529, 3628
Zero-point energy: 5.851 eV
Entropy at 298.15 K (vibrations below 60 cm^-1 counted as 60): 462.0 J/(mol K)
Rotational constants (GHz): 3.083, 0.477, 0.457

**NNc1cc[nH]c1, C4H7N3**

Frequencies (harmonic, cm-1): 106, 227, 271, 387, 406, 468, 616, 630, 649, 684, 747, 804, 843, 901, 947, 1001, 1082, 1085, 1162, 1175, 1281, 1318, 1330, 1411, 1490, 1506, 1541, 1636, 1688, 3252, 3276, 3279, 3423, 3552, 3577, 3707
Zero-point energy: 3.190 eV
Entropy at 298.15 K (vibrations below 60 cm^-1 counted as 60): 330.9 J/(mol K)
Rotational constants (GHz): 7.325, 1.982, 1.583

**C[C@H](Cc1ccc(N)cc1)C(=O)O, C10H13NO2**

Frequencies (harmonic, cm-1): 26, 34, 68, 76, 150, 225, 232, 253, 269, 283, 324, 364, 403, 418, 483, 512, 557, 614, 625, 644, 653, 735, 769, 787, 797, 830, 848, 856, 914, 946, 960, 975, 1035, 1058, 1094, 1105, 1143, 1146, 1159, 1200, 1227, 1239, 1303, 1306, 1320, 1342, 1358, 1373, 1408, 1432, 1472, 1485, 1504, 1513, 1560, 1634, 1657, 1676, 1810, 3041, 3044, 3074, 3100, 3124, 3125, 3161, 3170, 3180, 3192, 3563, 3665, 3763
Zero-point energy: 5.914 eV
Entropy at 298.15 K (vibrations below 60 cm^-1 counted as 60): 467.3 J/(mol K)
Rotational constants (GHz): 1.624, 0.435, 0.400

**C=NOC(=O)CC=O, C4H5NO3**

Frequencies (harmonic, cm-1): 68, 102, 119, 150, 170, 256, 411, 519, 548, 571, 731, 770, 793, 879, 946, 993, 999, 1038, 1158, 1214, 1299, 1346, 1418, 1428, 1447, 1676, 1787, 1843, 2950, 3073, 3128, 3132, 3261
Zero-point energy: 2.494 eV
Entropy at 298.15 K (vibrations below 60 cm^-1 counted as 60): 376.4 J/(mol K)
Rotational constants (GHz): 2.641, 1.941, 1.333

**CC(C)(CNN)[C@H]1CSC[C@H]1N, C8H19N3S**

Frequencies (harmonic, cm-1): 53, 75, 104, 128, 151, 170, 202, 225, 264, 279, 284, 296, 315, 326, 331, 360, 398, 426, 504, 544, 588, 643, 728, 752, 814, 830, 854, 884, 905, 936, 944, 952, 965, 990, 1016, 1025, 1040, 1064, 1093, 1105, 1116, 1153, 1190, 1195, 1224, 1227, 1254, 1266, 1279, 1298, 1323, 1347, 1356, 1382, 1393, 1405, 1418, 1425, 1487, 1492, 1494, 1505, 1510, 1515, 1527, 1531, 1664, 1682, 2931, 3025, 3033, 3038, 3058, 3063, 3071, 3084, 3098, 3100, 3106, 3118, 3126, 3144, 3415, 3475, 3534, 3555, 3561
Zero-point energy: 7.610 eV
Entropy at 298.15 K (vibrations below 60 cm^-1 counted as 60): 481.1 J/(mol K)
Rotational constants (GHz): 1.181, 0.541, 0.474